**Heats of reaction (computed, isolated molecules, 298.15 K, from a machine-learned potential, ±4 kJ/mol)**

reaction: ΔH (kJ/mol) | ΔG (kJ/mol)
- CC(C)(C)c1ccc(C(F)(F)F)c(C(C)(C)C)c1 + O[N+](=O)[O-] -> CC(C)(C)c1ccc(C(F)(F)F)c(C(C)(C)C)c1[N+](=O)[O-] + O: -52.6 | -41.1
- CC(C)(C)c1ccc(C(F)(F)F)c(C(C)(C)C)c1 + O[N+](=O)[O-] -> CC(C)(C)c1cc(C(C)(C)C)c(C(F)(F)F)cc1[N+](=O)[O-] + O: -95.8 | -88.8
- CC(C)(C)c1ccc(CN)cc1C(C)(C)C + C -> CC + CC(C)c1cc(CN)ccc1C(C)(C)C: -51.5 | -59.6
- CC(C)(C)c1ccc(CN)cc1C(C)(C)C + ClCl -> CC(C)(C)c1ccc(CN)c(Cl)c1C(C)(C)C + Cl: -87.4 | -84.3
- CC(C)(C)c1ccc(CN)cc1N + O[N+](=O)[O-] -> CC(C)(C)c1ccc(CN)c([N+](=O)[O-])c1N + O: -123.9 | -114.4
- CC(C)(C)c1ccc(CN)cc1N + ClCl -> CC(C)(CCl)c1ccc(CN)cc1N + Cl: -121.5 | -119.6
- CC(C)(C)c1ccc(CO)cc1O + C -> CC + CC(C)c1ccc(CO)cc1O: 12.6 | 4.5
- CC(C)(C)c1ccc(CO)cc1O + O[N+](=O)[O-] -> CC(C)(C)c1cc([N+](=O)[O-])c(CO)cc1O + O: -130.9 | -121.3
- CC(C)(C)c1ccc(F)cc1C#N + O[N+](=O)[O-] -> CC(C)(C)c1c(C#N)cc(F)cc1[N+](=O)[O-] + O: -73.2 | -66.8
- CC(C)(C)c1ccc(F)cc1C#N + O -> CC(C)(C)c1ccc(F)cc1C(N)=O: -58.3 | -11.6
- CC(C)(C)c1ccc(S(C)(=O)=O)c(S)c1 + O[N+](=O)[O-] -> CC(C)(C)c1cc(S)c(S(C)(=O)=O)cc1[N+](=O)[O-] + O: -90.3 | -83.6
- CC(C)(C)c1ccc(S(C)(=O)=O)c(S)c1 + ClCl -> CC(C)(C)c1ccc(S(=O)(=O)CCl)c(S)c1 + Cl: -96.3 | -93.4
- CC(C)(C)c1ccc(S(C)(=O)=O)cc1S + ClCl -> CC(C)(C)c1c(S)cc(S(C)(=O)=O)cc1Cl + Cl: -72.0 | -68.4
- CC(C)(C)c1ccc(S(C)(=O)=O)cc1S + O[N+](=O)[O-] -> CC(C)(C)c1c(S)cc(S(C)(=O)=O)cc1[N+](=O)[O-] + O: -74.7 | -67.5
- CC(C)c1ccc(C(C)(C)C)cc1C(N)=O + ClCl -> CC(CCl)c1ccc(C(C)(C)C)cc1C(N)=O + Cl: -124.1 | -119.3
- CC(C)c1ccc(C(C)(C)C)cc1C(N)=O + ClCl -> CC(C)(C)c1ccc(C(C)(C)Cl)c(C(N)=O)c1 + Cl: -120.8 | -113.4
- CC(C)c1ccc(C(F)(F)F)c([N+](=O)[O-])c1 + ClCl -> CC(C)(Cl)c1ccc(C(F)(F)F)c([N+](=O)[O-])c1 + Cl: -125.4 | -119.7
- CC(C)c1ccc(C(F)(F)F)c([N+](=O)[O-])c1 + ClCl -> CC(CCl)c1ccc(C(F)(F)F)c([N+](=O)[O-])c1 + Cl: -115.4 | -112.7
- CC(C)c1ccc(C=O)cc1F + CO -> COC(O)c1ccc(C(C)C)c(F)c1: -34.9 | 18.5
- CC(C)c1ccc(C=O)cc1F + ClCl -> CC(CCl)c1ccc(C=O)cc1F + Cl: -120.3 | -116.6
- CCc1cc(C(F)(F)F)ccc1NC(C)=O + O[N+](=O)[O-] -> CCc1c(NC(C)=O)ccc(C(F)(F)F)c1[N+](=O)[O-] + O: -92.6 | -85.3
- CCc1cc(C(F)(F)F)ccc1NC(C)=O + C -> CC + CC(=O)Nc1ccc(C(F)(F)F)cc1C: 8.5 | 4.3
- CCc1cc(C(N)=O)ccc1C(F)(F)F + ClCl -> CCc1cc(C(N)=O)c(Cl)cc1C(F)(F)F + Cl: -110.1 | -107.3
- CCc1cc(C(N)=O)ccc1C(F)(F)F + ClCl -> CC(Cl)c1cc(C(N)=O)ccc1C(F)(F)F + Cl: -121.9 | -118.6